**Enthalpies of homolysis, computed (isolated molecules, 298.15 K, machine-learned potential, ±1.9 kJ/mol)**

**COc1cc(SC)no1**

| bond | radicals formed | enthalpy of homolysis (kJ/mol) |
| --- | --- | --- |
| C-O | methyl radical ([CH3]) + CSc1cc([O])on1 | 234.9 |
| C-S | COc1cc([S])no1 + methyl radical ([CH3]) | 302.4 |
| C-S | COc1c[c]no1 + C[S] | 381.9 |
| C-H | [CH2]Sc1cc(OC)on1 + hydrogen atom ([H]) | 401.4 |
| C-H | [CH2]Oc1cc(SC)no1 + hydrogen atom ([H]) | 417.4 |
| C-O | methoxy radical (C[O]) + CSc1c[c]on1 | 456.5 |
| C-H | COc1[c]c(SC)no1 + hydrogen atom ([H]) | 511.0 |

**CSc1cc(Br)no1**

| bond | radicals formed | enthalpy of homolysis (kJ/mol) |
| --- | --- | --- |
| C-S | methyl radical ([CH3]) + [S]c1cc(Br)no1 | 280.3 |
| C-Br | CSc1c[c]no1 + bromine atom ([Br]) | 346.8 |
| C-S | C[S] + Brc1c[c]on1 | 388.1 |
| C-H | [CH2]Sc1cc(Br)no1 + hydrogen atom ([H]) | 401.1 |
| C-H | CSc1[c]c(Br)no1 + hydrogen atom ([H]) | 515.1 |

**CSc1cc(Br)on1**

| bond | radicals formed | enthalpy of homolysis (kJ/mol) |
| --- | --- | --- |
| C-S | methyl radical ([CH3]) + [S]c1cc(Br)on1 | 306.5 |
| C-Br | CSc1c[c]on1 + bromine atom ([Br]) | 352.2 |
| C-S | C[S] + Brc1c[c]no1 | 384.2 |
| C-H | [CH2]Sc1cc(Br)on1 + hydrogen atom ([H]) | 402.3 |
| C-H | CSc1[c]c(Br)on1 + hydrogen atom ([H]) | 513.6 |